# Reaction enthalpies from bond strengths (computed, isolated molecules, 298.15 K, bond dissociation enthalpies in kcal/mol, machine-learned potential, ±0.5 kcal/mol)

CC(=O)N(C)CCO + hydrogen chloride, Cl → OCCCl + N-methylacetamide, CNC(C)=O: ΔH 1.9 kcal/mol
  broken: C-N in CC(=O)N(C)CCO 91.8, Cl-H in hydrogen chloride, Cl 103.0
  formed: C-Cl in OCCCl 86.0, N-H in N-methylacetamide, CNC(C)=O 106.9

CC(=O)N(C)CCl + chlorine, ClCl → hydrogen chloride, Cl + CC(=O)N(C)C(Cl)Cl: ΔH -25.7 kcal/mol
  broken: H-C in CC(=O)N(C)CCl 96.9, Cl-Cl in chlorine, ClCl 57.8
  formed: H-Cl in hydrogen chloride, Cl 103.0, C-Cl in CC(=O)N(C)C(Cl)Cl 77.4